Geometry, calculated (gas phase, Å, at the energy minimum)

36
C11H15F2N3O3S2
C -0.386 -1.810 -0.547
O -1.082 2.835 -0.731
H -1.975 -2.584 0.628
N 0.967 -1.882 -0.672
C 0.578 1.838 0.145
C -1.150 -1.878 0.728
C -0.311 1.684 -1.113
C -0.813 -1.510 -1.820
C -0.416 2.948 0.530
H -0.534 -2.209 1.560
H 0.577 0.781 3.633
O 0.301 1.868 -2.335
H -1.072 0.159 3.880
H 2.926 -2.298 -0.262
H 2.050 3.044 -0.821
H 2.551 1.382 -0.526
H 2.475 2.527 0.829
C -0.602 0.699 1.858
N 1.356 -1.635 -1.942
H -2.879 -2.040 -1.933
H -0.050 3.959 0.698
C -2.195 -1.290 -2.325
C 2.006 2.226 -0.106
H -0.925 0.789 -1.100
O 0.552 0.769 1.068
S -1.276 2.399 2.008
H 0.238 1.050 -2.840
F 1.694 -3.673 0.517
C -0.211 0.156 3.217
F 1.944 -1.713 1.384
H -2.579 -0.311 -2.032
C 1.958 -2.383 0.222
S -1.967 -0.290 1.116
N 0.282 -1.394 -2.628
H 0.161 -0.862 3.124
H -2.195 -1.354 -3.410

Structure: Cc1nnn(C(F)F)c1CS[C@@]1(C)O[C@@]2(C)[C@H](O)O[C@H]2S1

36
C11H15F2N3O3S2
C 2.178 0.829 0.315
H -2.269 2.900 -0.500
S 1.276 2.060 -0.644
C -1.306 -1.597 0.459
C 2.055 -0.588 -0.143
H -2.010 -2.166 1.064
O -3.209 1.160 1.150
H 2.169 0.156 -2.956
S -0.625 1.902 1.685
H -1.997 0.172 2.571
C -1.930 0.697 1.619
C -1.229 2.939 -0.816
H 2.722 -2.680 2.404
O -0.911 0.540 -0.550
H -3.916 -0.650 0.377
C -3.230 0.150 0.103
C -1.743 -0.165 0.364
C 2.562 -1.651 2.098
O -3.589 0.606 -1.133
H 3.217 1.156 0.254
H -1.261 -2.041 -0.535
C 1.486 -0.647 -2.689
H 1.871 0.918 1.356
H -0.320 -1.667 0.912
N 2.252 -1.633 0.714
H -1.157 2.825 -1.899
H 0.475 -0.245 -2.718
F 1.557 -1.104 2.815
H 1.572 -1.445 -3.423
H -0.820 3.907 -0.534
N 2.109 -2.821 0.086
F 3.658 -0.906 2.341
C -0.448 1.825 -0.132
N 1.832 -2.560 -1.149
C 1.794 -1.205 -1.344
H -2.815 1.029 -1.521

Structure: Cc1nnn(C(F)F)c1CS[C@@]1(C)O[C@]2(C)[C@H](O)O[C@@H]2S1

23
C9H10ClFO2
H 2.782 -0.983 2.629
C -0.875 1.516 -2.844
C 1.707 -1.051 2.504
H 1.726 -1.291 0.358
H 1.205 -0.457 3.259
O -0.704 0.241 1.953
H -0.519 -2.296 1.523
H 1.736 0.367 0.951
C -0.780 -0.519 -1.605
C -0.989 0.140 -2.812
C -0.468 0.198 -0.452
Cl 1.293 -2.766 2.859
C -0.204 -0.509 0.865
H -0.124 2.145 0.375
O -0.838 -1.756 0.791
F -1.077 2.158 -4.006
H -0.872 -1.592 -1.552
C -0.359 1.586 -0.520
H -0.487 3.333 -1.788
C 1.304 -0.623 1.109
H -1.657 0.299 1.836
C -0.562 2.258 -1.719
H -1.239 -0.398 -3.714

Structure: OC(O)(CCCl)c1ccc(F)cc1